Computed geometry and vibrations of C=CC[C@@H]1C=C[C@H](CF)C=C1, C10H13F (gas phase, Å, at the energy minimum):

Vibrational wavenumbers, cm⁻¹: 26, 74, 78, 120, 171, 186, 243, 302, 345, 394, 429, 488, 554, 582, 596, 653, 747, 753, 843, 849, 930, 938, 945, 960, 1003, 1004, 1006, 1021, 1052, 1061, 1080, 1119, 1125, 1132, 1190, 1224, 1241, 1260, 1282, 1305, 1326, 1340, 1369, 1391, 1413, 1427, 1451, 1458, 1488, 1516, 1686, 1694, 1734, 2982, 3006, 3023, 3051, 3078, 3111, 3135, 3145, 3149, 3150, 3174, 3182, 3235
Zero-point energy: 538.5 kJ/mol
Entropy at 298.15 K (vibrations below 60 cm^-1 counted as 60): 431.0 J/(mol K)
Rotational constants (GHz): 2.387, 0.535, 0.506

24
C10H13F
C 0.3960 0.4923 1.6261
H 0.8690 1.2517 2.2384
C -1.9108 1.2076 2.1028
C -0.8589 -1.5106 0.0914
H 2.0039 0.4382 0.2927
C -0.9598 0.0207 2.0597
C -1.4967 -1.0607 1.1717
H -0.1443 -1.2220 -2.4248
F -3.1302 0.8194 2.6413
C 2.1058 1.0349 -2.8226
C 1.0299 0.0370 0.5451
H 3.0855 1.1885 -3.2510
C 1.7031 -0.1709 -2.4249
H -0.8981 -0.3561 3.0871
H -2.4623 -1.4710 1.4378
H -2.0957 1.5890 1.0985
C 0.3674 -0.4673 -1.8210
H -1.5129 2.0051 2.7307
H 2.3808 -1.0131 -2.5273
H -0.2553 0.4295 -1.8239
H 1.4590 1.8981 -2.7329
H -1.3178 -2.2884 -0.5088
H 1.1714 -1.8484 -0.4089
C 0.4711 -1.0035 -0.3772